Distorted molecules: calculated positions (Å), relaxed positions (Å), forces (meV/Å, ±9) and work on the way back, half of force times distance (meV); atoms in the order of the SMILES, hydrogens last

# O=C(O)/C(=C\c1ccc(Cl)cc1)C1CC1

atom x y z x0 y0 z0 Fx Fy Fz work
O1 0.939 2.116 2.296 0.793 2.061 2.140 -1757 -2252 -7622 785
C2 0.701 1.569 0.917 0.713 1.546 1.053 3571 1247 9474 651
O3 1.808 1.314 0.269 1.774 1.395 0.239 -2401 -1053 -2427 35
C4 -0.528 0.956 0.584 -0.566 1.070 0.450 -1962 1787 -1804 260
C5 -0.741 -0.209 -0.073 -0.723 -0.153 -0.075 -1066 3064 1508 75
C6 0.187 -1.204 -0.124 0.260 -1.245 -0.122 2999 -5655 -3896 221
C7 0.260 -2.070 -1.350 0.316 -2.065 -1.252 8328 -1688 10912 764
C8 1.269 -3.247 -1.291 1.225 -3.110 -1.337 -5826 5058 -4046 568
C9 2.076 -3.299 -0.311 2.075 -3.353 -0.266 4069 -985 5360 145
Cl10 3.314 -4.618 -0.385 3.205 -4.661 -0.356 -662 956 329 20
C11 2.012 -2.468 0.898 2.020 -2.574 0.882 1008 -3153 -2511 191
C12 1.098 -1.512 0.924 1.112 -1.527 0.948 -1034 2401 878 -15
C13 -1.579 2.003 0.623 -1.650 2.084 0.524 -3204 1296 -3383 334
C14 -2.757 2.084 -0.479 -2.799 2.073 -0.434 -4643 -3131 2957 181
C15 -1.956 3.178 -0.588 -1.746 3.142 -0.546 8709 -1040 -2352 884
H16 2.446 1.806 0.702 2.536 1.736 0.726 2376 1510 1610 73
H17 -1.733 -0.340 -0.416 -1.695 -0.384 -0.500 -728 -347 -477 14
H18 -0.406 -1.983 -1.974 -0.352 -1.873 -2.082 -6457 756 -6828 236
H19 1.373 -3.747 -2.197 1.274 -3.735 -2.216 154 -1265 -1046 -5
H20 2.620 -2.772 1.722 2.672 -2.795 1.714 328 284 323 4
H21 1.112 -0.893 1.823 1.052 -0.938 1.854 -469 -55 -170 13
H22 -1.954 2.424 1.502 -1.854 2.426 1.530 65 152 1484 24
H23 -3.794 2.357 0.004 -3.769 2.352 -0.051 1916 -910 -832 49
H24 -2.899 1.276 -1.211 -2.817 1.319 -1.206 434 693 119 33
H25 -0.976 3.054 -1.346 -1.058 3.066 -1.375 -2851 500 1612 97
H26 -2.013 4.158 -0.288 -1.997 4.147 -0.241 -897 1828 829 2

Sum of the work: 5638 meV. Energy above the relaxed shape: 6359 meV

# CS/C=C/C=N\SC

atom x y z x0 y0 z0 Fx Fy Fz work
C1 -1.039 2.958 -3.015 -0.994 2.951 -2.933 5511 585 4719 315
S2 -1.642 1.605 -2.067 -1.682 1.552 -2.032 -506 -390 240 25
C3 -0.269 1.234 -1.163 -0.305 1.102 -1.077 849 -5418 4442 533
C4 -0.267 0.030 -0.189 -0.294 0.083 -0.199 2622 7323 -5174 185
C5 0.939 -0.262 0.525 0.902 -0.225 0.557 131 5360 -3739 37
N6 0.951 -1.131 1.353 1.071 -1.157 1.429 1906 -5045 5274 380
S7 -0.265 -2.191 1.786 -0.217 -2.191 1.786 373 -472 359 9
C8 0.627 -3.192 3.104 0.631 -3.194 3.002 2229 478 -5446 282
H9 -0.148 2.644 -3.554 -0.157 2.638 -3.552 -458 175 -618 1
H10 -1.815 3.315 -3.478 -1.788 3.327 -3.574 -3837 2010 -3263 117
H11 -0.647 3.812 -2.265 -0.689 3.738 -2.249 -965 -1773 -1597 73
H12 0.717 1.690 -1.197 0.588 1.702 -1.222 -347 498 -507 32
H13 -1.153 -0.435 -0.102 -1.181 -0.520 -0.047 -2688 -1989 647 140
H14 1.888 0.474 0.409 1.772 0.401 0.374 -2083 -1770 73 184
H15 -0.031 -3.898 3.367 -0.088 -3.939 3.342 -2553 -2224 1664 98
H16 1.506 -3.735 2.650 1.486 -3.689 2.552 -948 635 124 18
H17 1.013 -2.526 3.747 0.946 -2.581 3.841 764 2018 2797 50

Sum of the work: 2479 meV. Energy above the relaxed shape: 2643 meV

# COCCOCOCN

atom x y z x0 y0 z0 Fx Fy Fz work
C1 -2.619 -2.290 -1.260 -2.620 -2.258 -1.214 -645 1171 5955 156
O2 -1.716 -1.312 -0.560 -1.769 -1.301 -0.629 -1079 137 -3201 140
C3 -1.451 -0.203 -1.511 -1.501 -0.237 -1.516 -1638 -1945 -617 76
C4 -0.544 0.752 -0.923 -0.521 0.712 -0.876 1993 -2005 2773 128
O5 0.787 0.182 -0.786 0.776 0.146 -0.771 193 -888 456 18
C6 1.061 -0.542 0.496 1.031 -0.452 0.476 -4856 5629 -1041 337
O7 1.182 0.444 1.473 1.164 0.480 1.507 -1321 -393 1507 30
C8 2.289 1.304 1.409 2.333 1.296 1.371 2707 -1788 -2457 113
N9 2.553 2.090 2.536 2.525 2.118 2.518 -1549 1391 -369 44
H10 -2.750 -3.063 -0.432 -2.792 -3.036 -0.477 -108 873 -1316 44
H11 -2.279 -2.744 -2.084 -2.162 -2.700 -2.105 2136 -1357 -3046 127
H12 -3.581 -1.862 -1.513 -3.579 -1.812 -1.499 -190 448 250 13
H13 -0.991 -0.582 -2.452 -1.080 -0.623 -2.451 -304 -113 593 16
H14 -2.402 0.311 -1.808 -2.429 0.301 -1.752 453 -492 408 8
H15 -0.857 1.059 0.062 -0.881 1.023 0.107 -344 356 313 5
H16 -0.449 1.548 -1.554 -0.431 1.598 -1.504 357 2307 -1543 22
H17 1.901 -1.007 0.354 1.959 -1.011 0.335 4719 -2808 -991 152
H18 0.202 -1.137 0.709 0.215 -1.112 0.765 -298 -500 413 3
H19 2.178 1.992 0.537 2.236 1.923 0.486 256 -716 453 21
H20 3.200 0.579 1.280 3.198 0.639 1.245 -1192 1439 -241 49
H21 1.739 2.713 2.601 1.750 2.757 2.631 607 0 428 10
H22 2.537 1.525 3.341 2.579 1.551 3.353 103 -745 1272 0

Sum of the work: 1512 meV. Energy above the relaxed shape: 1491 meV

# C=C(COC)CO/C=C/CC

atom x y z x0 y0 z0 Fx Fy Fz work
C1 2.643 0.792 -1.455 2.614 0.794 -1.496 -8783 -1136 -4708 223
C2 1.931 0.477 -0.437 2.056 0.567 -0.308 5286 711 5276 703
C3 2.945 0.512 0.938 2.856 0.564 0.965 -7229 167 1999 353
O4 2.687 -0.668 1.848 2.697 -0.628 1.714 2629 -4 -3527 249
C5 3.347 -1.842 1.092 3.269 -1.743 1.064 -6151 7664 -6134 705
C6 0.570 0.342 -0.116 0.594 0.308 -0.117 -400 -3132 -3477 50
O7 -0.190 0.448 -1.423 -0.078 0.368 -1.357 7469 515 2365 476
C8 -1.386 0.253 -1.217 -1.417 0.144 -1.311 -6708 -1190 -3368 327
C9 -2.128 -0.120 -0.206 -2.171 -0.131 -0.244 -2134 -241 2296 4
C10 -3.715 -0.268 -0.465 -3.651 -0.336 -0.356 3431 -3321 8818 703
C11 -4.508 0.709 0.412 -4.441 0.696 0.445 1082 499 -1247 12
H12 3.560 0.939 -1.485 3.680 0.963 -1.574 8129 1083 18 500
H13 2.074 0.787 -2.427 2.023 0.822 -2.398 870 465 727 -4
H14 2.362 1.347 1.552 2.517 1.364 1.624 1887 -1265 -1052 98
H15 3.951 0.736 0.754 3.914 0.730 0.732 1394 40 -402 -21
H16 2.709 -1.958 0.022 2.778 -1.953 0.111 1739 48 2856 187
H17 3.182 -2.529 1.674 3.146 -2.594 1.727 -1486 -7626 5707 426
H18 4.290 -1.678 0.861 4.334 -1.580 0.877 4405 1019 -800 140
H19 0.204 1.018 0.532 0.174 1.052 0.571 -1190 2693 2085 104
H20 0.521 -0.633 0.399 0.449 -0.674 0.344 -861 -45 -583 48
H21 -1.901 0.251 -2.221 -1.843 0.216 -2.302 95 357 989 -44
H22 -1.662 -0.283 0.838 -1.735 -0.199 0.743 -1302 249 -1696 139
H23 -3.878 -1.380 0.099 -3.910 -1.336 -0.001 -142 2520 -2255 170
H24 -4.011 -0.170 -1.388 -3.944 -0.293 -1.407 -1061 -151 -5105 22
H25 -4.211 1.726 -0.047 -4.236 1.703 0.081 -973 -1151 1457 119
H26 -5.562 0.456 0.353 -5.513 0.516 0.373 -214 492 -279 7
H27 -4.228 0.525 1.447 -4.164 0.661 1.499 216 739 43 58

Sum of the work: 5755 meV. Energy above the relaxed shape: 5698 meV